## Conformers (computed, isolated molecules, atoms numbered as in the SMILES, hydrogens last, from a machine-learned potential, ±0.1 kcal/mol)

### COC(=O)c1nc2cnc(NC(C)=O)c(C(N)=O)c2cc1N

| conformer | shape | ΔE (kcal/mol) |
| --- | --- | --- |
| 1 | C1-O2-C3-O4 0°; O2-C3-C5-N6 7°; N9-C10-N11-C12 -139°; C10-N11-C12-C13 177°; C10-C15-C16-N17 -129°; hydrogen bond N22-H···O4 1.93 Å | 0.00 |
| 2 | C1-O2-C3-O4 0°; O2-C3-C5-N6 10°; N9-C10-N11-C12 -15°; C10-N11-C12-C13 -7°; C10-C15-C16-N17 -140°; hydrogen bond N11-H···O18 1.92 Å; hydrogen bond N22-H···O4 1.92 Å | 0.43 |
| 3 | C1-O2-C3-O4 0°; O2-C3-C5-N6 -9°; N9-C10-N11-C12 2°; C10-N11-C12-C13 -1°; C10-C15-C16-N17 45°; hydrogen bond N22-H···O4 1.93 Å | 1.64 |
| 4 | C1-O2-C3-O4 0°; O2-C3-C5-N6 -5°; N9-C10-N11-C12 -9°; C10-N11-C12-C13 -1°; C10-C15-C16-N17 -44°; hydrogen bond N22-H···O4 1.92 Å | 1.72 |
| 5 | C1-O2-C3-O4 -1°; O2-C3-C5-N6 -11°; N9-C10-N11-C12 37°; C10-N11-C12-C13 -180°; C10-C15-C16-N17 140°; hydrogen bond N11-H···O18 1.93 Å; hydrogen bond N22-H···O4 1.93 Å | 2.79 |

### COC[C@@H]1CC[C@H](c2cccs2)CC1

| conformer | shape | ΔE (kcal/mol) |
| --- | --- | --- |
| 1 | C1-O2-C3-C4 179°; O2-C3-C4-C5 -62°; C6-C7-C8-C9 117°; C3 on C4 axial; C8 on C7 equatorial | 0.00 |
| 2 | C1-O2-C3-C4 -180°; O2-C3-C4-C5 64°; C6-C7-C8-C9 -62°; C3 on C4 axial; C8 on C7 equatorial | 1.54 |
| 3 | C1-O2-C3-C4 69°; O2-C3-C4-C5 176°; C6-C7-C8-C9 -65°; C3 on C4 axial; C8 on C7 equatorial | 1.60 |
| 4 | C1-O2-C3-C4 178°; O2-C3-C4-C5 -66°; C6-C7-C8-C9 109° | 4.52 |